Enthalpies of isomers (calculated, gas phase, 298.15 K)

C7H12O2 (±0.19 kcal/mol):

isomer            relative enthalpy (kcal/mol)
OCC/C=C(\O)C1CC1  0.0
OCC/C=C(/O)C1CC1  3.5

C5H10ClN3O3S (±0.2 kcal/mol):

isomer                                  relative enthalpy (kcal/mol)
NC(=O)[C@@H]1CN[C@](Cl)(S(N)(=O)=O)C1   0.0
NC(=O)[C@@H]1CN[C@@](Cl)(S(N)(=O)=O)C1  1.9

C11H12S (±0.5 kcal/mol):

isomer                  relative enthalpy (kcal/mol)
C=C(C)/C=C/c1cccc(S)c1  0.0
C=Cc1cccc(/C=C/CS)c1    4.7
C=CC/C=C/c1cccc(S)c1    7.8
CC#Cc1cccc(CSC)c1       16.3
C#Cc1cc(S)cc(C(C)C)c1   16.9
CC#CCc1cccc(SC)c1       20.0
C#Cc1cccc(CCSC)c1       21.0
C#CCCc1cccc(SC)c1       22.7